Computed reaction enthalpies from bond strengths (gas phase, 298.15 K, bond dissociation enthalpies in kJ/mol, from a machine-learned potential, ±2 kJ/mol):

CSc1cc(C#N)on1 + hydrogen sulfide (S) → N#Cc1cc(S)no1 + methanethiol (CS)
Broken: C-S in CSc1cc(C#N)on1 388.8, S-H in hydrogen sulfide (S) 380.5
Formed: C-S in N#Cc1cc(S)no1 387.1, S-H in methanethiol (CS) 360.3
ΔH = 769.3 - 747.4 = 21.9 kJ/mol